Conformers (computed, isolated molecules, atoms numbered as in the SMILES, hydrogens last, ±0.004 eV)

C/C(=C\N(CC1CCSCC1)[C@@H]1CSCO1)c1ccccc1

conformer: shape, ΔE (eV)
1: C2-C3-N4-C5 -150°; C3-N4-C5-C6 101°; N4-C5-C6-C7 175°; C3-N4-C12-C13 -158°; C1-C2-C17-C18 40°; C5 on C6 axial, 0.000
2: C2-C3-N4-C5 -67°; C3-N4-C5-C6 -67°; N4-C5-C6-C7 -105°; C3-N4-C12-C13 -166°; C1-C2-C17-C18 140°; C5 on C6 equatorial, 0.060
3: C2-C3-N4-C5 -132°; C3-N4-C5-C6 68°; N4-C5-C6-C7 57°; C3-N4-C12-C13 -51°; C1-C2-C17-C18 143°; C5 on C6 axial, 0.064
4: C2-C3-N4-C5 61°; C3-N4-C5-C6 82°; N4-C5-C6-C7 177°; C3-N4-C12-C13 60°; C1-C2-C17-C18 147°, 0.131
5: C2-C3-N4-C5 122°; C3-N4-C5-C6 -165°; N4-C5-C6-C7 49°; C3-N4-C12-C13 60°; C1-C2-C17-C18 -146°, 0.182

C/C(=C\O/N=C/N(C)Nc1nnon1)NC(=O)O

1: C2-C3-O4-N5 -148°; C3-O4-N5-C6 179°; N5-C6-N7-C8 155°; C6-N7-N9-C10 62°; N7-N9-C10-N11 -160°, 0.000
2: C2-C3-O4-N5 180°; C3-O4-N5-C6 178°; N5-C6-N7-C8 9°; C6-N7-N9-C10 141°; N7-N9-C10-N11 165°, 0.016
3: C2-C3-O4-N5 150°; C3-O4-N5-C6 -178°; N5-C6-N7-C8 -12°; C6-N7-N9-C10 85°; N7-N9-C10-N11 162°, 0.020
4: C2-C3-O4-N5 -163°; C3-O4-N5-C6 175°; N5-C6-N7-C8 12°; C6-N7-N9-C10 -86°; N7-N9-C10-N11 -162°, 0.021
5: C2-C3-O4-N5 159°; C3-O4-N5-C6 177°; N5-C6-N7-C8 8°; C6-N7-N9-C10 89°; N7-N9-C10-N11 -168°, 0.073

C/C(=C\O/N=C\N(C)Nc1nnon1)NC(=O)O

1: C2-C3-O4-N5 -171°; C3-O4-N5-C6 178°; N5-C6-N7-C8 -173°; C6-N7-N9-C10 -51°; N7-N9-C10-N11 159°, 0.000
2: C2-C3-O4-N5 -157°; C3-O4-N5-C6 -172°; N5-C6-N7-C8 179°; C6-N7-N9-C10 -50°; N7-N9-C10-N11 -31°, 0.026
3: C2-C3-O4-N5 -163°; C3-O4-N5-C6 -175°; N5-C6-N7-C8 -180°; C6-N7-N9-C10 -50°; N7-N9-C10-N11 -31°, 0.052

C/C(=C/ONc1c(OC#N)nnc2cnnnc12)[C@@H](O)/C=N\O

1: C2-C3-O4-N5 148°; C3-O4-N5-C6 -144°; O4-N5-C6-C7 38°; C6-C7-O8-C9 -173°; C1-C2-C19-O20 -48°; hydrogen bond O20-H···O23 2.20 Å, 0.000
2: C2-C3-O4-N5 106°; C3-O4-N5-C6 126°; O4-N5-C6-C7 145°; C6-C7-O8-C9 -177°; C1-C2-C19-O20 -42°; hydrogen bond N5-H···O23 1.99 Å, 0.003
3: C2-C3-O4-N5 -119°; C3-O4-N5-C6 -136°; O4-N5-C6-C7 44°; C6-C7-O8-C9 179°; C1-C2-C19-O20 88°, 0.006
4: C2-C3-O4-N5 -115°; C3-O4-N5-C6 -126°; O4-N5-C6-C7 -146°; C6-C7-O8-C9 178°; C1-C2-C19-O20 86°, 0.035
5: C2-C3-O4-N5 171°; C3-O4-N5-C6 130°; O4-N5-C6-C7 -39°; C6-C7-O8-C9 92°; C1-C2-C19-O20 30°; hydrogen bond O20-H···O23 1.97 Å, 0.109